Electron affinities of radicals, computed (isolated molecules, 298.15 K, ±0.5 kcal/mol):

radical: anion, electron affinity (kcal/mol)
[CH2]C(=O)C1CCN(F)C1: [CH2-]C(=O)C1CCN(F)C1, 52.8
CC(=O)[C]1CCN(F)C1: CC(=O)[C-]1CCN(F)C1, 41.6